**Computed conformers of CCOC(=O)c1nccc(S[C@H](S)c2nnc[nH]2)c1OC(F)(F)F (gas phase, atoms numbered as in the SMILES, hydrogens last, ±0.1 kcal/mol)**

conformer	shape	relative energy (kcal/mol)
1	C1-C2-O3-C4 82°; C2-O3-C4-O5 -1°; O3-C4-C6-N7 -50°; C9-C10-S11-C12 -4°; C10-S11-C12-S13 70°	0.00
2	C1-C2-O3-C4 -81°; C2-O3-C4-O5 -2°; O3-C4-C6-N7 -28°; C9-C10-S11-C12 13°; C10-S11-C12-S13 -177°	0.65
3	C1-C2-O3-C4 -83°; C2-O3-C4-O5 2°; O3-C4-C6-N7 -120°; C9-C10-S11-C12 1°; C10-S11-C12-S13 -168°	0.75
4	C1-C2-O3-C4 -82°; C2-O3-C4-O5 -1°; O3-C4-C6-N7 134°; C9-C10-S11-C12 -128°; C10-S11-C12-S13 171°	0.83
5	C1-C2-O3-C4 82°; C2-O3-C4-O5 2°; O3-C4-C6-N7 -134°; C9-C10-S11-C12 125°; C10-S11-C12-S13 -57°	0.99